## Calculated proton affinities (gas phase, 298.15 K, machine-learned potential, ±2 kJ/mol)

### COC(=O)c1cc(CN)no1

| ion formed | atom | proton affinity (kJ/mol) |
| --- | --- | --- |
| COC(=O)c1cc(C[NH3+])no1 | N | 903 |
| COC(=O)c1cc(CN)[nH+]o1 | N | 890 |
| COC(=[OH+])c1cc(CN)no1 | O | 832 |
| C[OH+]C(=O)c1cc(CN)no1 | O | 748 |

### CS(=O)(=O)C1CC(N)OC1=O

| ion formed | atom | proton affinity (kJ/mol) |
| --- | --- | --- |
| CS(=O)(=O)C1CC([NH3+])OC1=O | N | 891 |